Computed positions (Å), relaxed positions (Å), forces (eV/Å, ±0.009) and work on the way back, half of force times distance (eV), a distorted molecule. Atoms in the order of the SMILES, hydrogens last

**C=C[C@H](F)OC/C=C\O**

18
positions, relaxed positions, forces, work
C 0.250 -2.637 -0.900 0.248 -2.638 -0.916 0.288 0.376 0.061 -0.001
C 0.376 -2.102 0.305 0.377 -2.101 0.293 -0.067 -0.173 0.383 -0.002
C 0.802 -0.704 0.488 0.805 -0.690 0.485 -0.025 1.081 -0.188 0.008
F 1.931 -0.627 1.284 1.927 -0.654 1.302 0.115 -0.196 0.254 0.005
O -0.231 -0.012 1.112 -0.219 0.000 1.113 0.386 1.040 0.202 0.009
C 0.037 1.468 1.189 0.011 1.421 1.194 -2.771 -1.873 0.293 0.081
C -0.125 2.095 -0.125 -0.119 2.103 -0.135 0.491 1.034 -0.833 0.010
C -0.957 1.735 -1.108 -0.964 1.723 -1.098 -0.261 -0.319 0.401 0.005
O -1.803 0.675 -1.076 -1.799 0.659 -1.059 0.014 -0.159 -0.006 0.001
H 0.490 -2.106 -1.799 0.463 -2.065 -1.807 0.102 0.413 -0.199 0.008
H -0.058 -3.631 -1.043 -0.078 -3.660 -1.047 -0.414 -1.070 0.003 0.020
H 0.138 -2.630 1.228 0.162 -2.656 1.197 0.051 0.004 -0.304 0.005
H 1.086 -0.192 -0.439 1.091 -0.207 -0.452 -0.111 -0.278 -0.053 0.002
H -0.749 1.800 1.906 -0.740 1.771 1.900 0.532 -0.194 -0.453 0.007
H 0.965 1.617 1.634 0.993 1.599 1.632 1.638 0.234 0.584 0.020
H 0.477 2.981 -0.318 0.494 2.972 -0.323 -0.092 -0.180 0.003 0.000
H -1.033 2.303 -2.029 -1.039 2.260 -2.033 0.015 -0.160 0.126 0.003
H -1.634 0.138 -0.279 -1.612 0.162 -0.250 0.109 0.420 -0.275 0.002

Sum of the work: 0.182 eV. Energy above the relaxed shape: 0.181 eV